# Bonds broken and formed (computed, isolated molecules, 298.15 K, bond dissociation enthalpies in kcal/mol, ±0.6 kcal/mol)

Nc1ccc(-c2cccnc2)cc1 + Br -> Nc1ccc(Br)cc1 + c1ccncc1; broken C-C in Nc1ccc(-c2cccnc2)cc1 119.6, Br-H in Br 87.2; formed C-Br in Nc1ccc(Br)cc1 83.0, C-H in c1ccncc1 113.1; ΔH 206.8 - 196.1 = 10.7 kcal/mol